**Calculated conformers (gas phase, atoms numbered as in the SMILES, hydrogens last, machine-learned potential, ±0.4 kJ/mol)**

CN([C@H]1[C@H](/C=N/O)[C@@H]1P(C)C)[C@H]1CCCCCS1:

conformer: shape | relative energy (kJ/mol)
- 1: C1-N2-C3-C4 -146°; C3-C4-C5-N6 141°; C5-N6-O7-H25 -179°; C4-C8-P9-C10 -163°; C1-N2-C12-C13 164° | 0.00
- 2: C1-N2-C3-C4 87°; C3-C4-C5-N6 148°; C5-N6-O7-H25 180°; C4-C8-P9-C10 97°; C1-N2-C12-C13 -68° | 1.49
- 3: C1-N2-C3-C4 87°; C3-C4-C5-N6 24°; C5-N6-O7-H25 178°; C4-C8-P9-C10 101°; C1-N2-C12-C13 -69° | 9.82
- 4: C1-N2-C3-C4 -141°; C3-C4-C5-N6 27°; C5-N6-O7-H25 -180°; C4-C8-P9-C10 -62°; C1-N2-C12-C13 169° | 12.58
- 5: C1-N2-C3-C4 87°; C3-C4-C5-N6 144°; C5-N6-O7-H25 -179°; C4-C8-P9-C10 -173°; C1-N2-C12-C13 -68° | 13.97

CN([C@H]1[C@H](/C=N\O)[C@H]1P(C)C)[C@H]1CCCCCS1:

- 1: C1-N2-C3-C4 83°; C3-C4-C5-N6 154°; C5-N6-O7-H25 -179°; C4-C8-P9-C10 -78°; C1-N2-C12-C13 -72° | 0.00
- 2: C1-N2-C3-C4 83°; C3-C4-C5-N6 154°; C5-N6-O7-H25 -179°; C4-C8-P9-C10 -78°; C1-N2-C12-C13 -60° | 7.36
- 3: C1-N2-C3-C4 79°; C3-C4-C5-N6 157°; C5-N6-O7-H25 -180°; C4-C8-P9-C10 8°; C1-N2-C12-C13 -61° | 8.88
- 4: C1-N2-C3-C4 -150°; C3-C4-C5-N6 145°; C5-N6-O7-H25 179°; C4-C8-P9-C10 16°; C1-N2-C12-C13 169° | 9.91
- 5: C1-N2-C3-C4 79°; C3-C4-C5-N6 157°; C5-N6-O7-H25 -179°; C4-C8-P9-C10 -80°; C1-N2-C12-C13 -73° | 14.44

CN([C@H]1[C@@H](/C=N/O)[C@H]1P(C)C)[C@H]1CCCCCS1:

- 1: C1-N2-C3-C4 84°; C3-C4-C5-N6 -150°; C5-N6-O7-H25 -179°; C4-C8-P9-C10 -178°; C1-N2-C12-C13 -71° | 0.00
- 2: C1-N2-C3-C4 85°; C3-C4-C5-N6 -152°; C5-N6-O7-H25 180°; C4-C8-P9-C10 -78°; C1-N2-C12-C13 -59° | 7.25
- 3: C1-N2-C3-C4 84°; C3-C4-C5-N6 -150°; C5-N6-O7-H25 -180°; C4-C8-P9-C10 -178°; C1-N2-C12-C13 -60° | 7.28
- 4: C1-N2-C3-C4 81°; C3-C4-C5-N6 -150°; C5-N6-O7-H25 180°; C4-C8-P9-C10 -177°; C1-N2-C12-C13 -70° | 19.78

COc1ccc(/C=C/c2c[nH]nn2)c(P(C)C)c1:

- 1: C1-O2-C3-C4 0°; C5-C6-C7-C8 -30°; C7-C8-C9-C10 -5°; C6-C14-P15-C16 -74° | 0.00
- 2: C1-O2-C3-C4 -1°; C5-C6-C7-C8 28°; C7-C8-C9-C10 -2°; C6-C14-P15-C16 176° | 0.17
- 3: C1-O2-C3-C4 -180°; C5-C6-C7-C8 27°; C7-C8-C9-C10 3°; C6-C14-P15-C16 177° | 0.55
- 4: C1-O2-C3-C4 -179°; C5-C6-C7-C8 -28°; C7-C8-C9-C10 -180°; C6-C14-P15-C16 -74° | 1.37

COc1ccc(/C=C\c2c[nH]nn2)c(P(C)C)c1:

- 1: C1-O2-C3-C4 -179°; C5-C6-C7-C8 -66°; C7-C8-C9-C10 -5°; C6-C14-P15-C16 179° | 0.00
- 2: C1-O2-C3-C4 -1°; C5-C6-C7-C8 -69°; C7-C8-C9-C10 -5°; C6-C14-P15-C16 -79° | 0.03

CP(C)[C@H]1CC[C@@H]1c1ccc(Cl)cc1:

- 1: C1-P2-C4-C5 77°; C6-C7-C8-C9 -52° | 0.00
- 2: C1-P2-C4-C5 -69°; C6-C7-C8-C9 124° | 2.67
- 3: C1-P2-C4-C5 -48°; C6-C7-C8-C9 39° | 3.86
- 4: C1-P2-C4-C5 55°; C6-C7-C8-C9 -51° | 5.23
- 5: C1-P2-C4-C5 -178°; C6-C7-C8-C9 -31° | 6.74